Calculated enthalpies of isomers (gas phase, 298.15 K):

C9H12 (±0.19 kcal/mol):

isomer: enthalpy above the lowest of these (kcal/mol)
- C=CCC/C=C\C#CC: 0.0
- C=CCC/C=C/C#CC: 0.4

C7H14N2O4S (±0.2 kcal/mol):

- COC(=O)[C@H]1CCN[C@H](S(N)(=O)=O)C1: 0.0
- COC(=O)[C@H]1CCN[C@@H](S(N)(=O)=O)C1: 0.6

C13H13NO2 (±0.7 kcal/mol):

- COC(=O)c1ccc(Cc2ccccc2)[nH]1: 0.0
- CC(=O)Cc1ccc(-c2ccc(N)cc2)o1: 12.2
- O[C@H](COc1ccccc1)c1ccncc1: 21.2
- CC(C)c1cccc2ccc([N+](=O)[O-])cc12: 56.9

C12H20N7O3P (±0.3 kcal/mol):

- COc1c(C)nnn1[P@](C)CNC[C@H](Cn1cnnc1)C(=O)O: 0.0
- COc1c(C)nnn1[P@](C)CNC[C@@H](Cn1cnnc1)C(=O)O: 2.6